Computed bonds broken and formed (gas phase, 298.15 K, bond dissociation enthalpies in kcal/mol, machine-learned potential, ±0.5 kcal/mol)

CC(=O)CC=NCC(N)=O + ammonia, N -> CC(=O)CC=NN + acetamide, CC(N)=O: ΔH 19.3 kcal/mol
  broken: N-C in CC(=O)CC=NCC(N)=O 73.7, N-H in ammonia, N 107.2
  formed: N-N in CC(=O)CC=NN 63.1, C-H in acetamide, CC(N)=O 98.5